A distorted molecule: calculated positions (Å) and forces (meV/Å, ±9); atoms in the order of the SMILES, hydrogens last

# CO/C=C/C(=O)OCCF

Energy above the relaxed shape: 4530 meV

C1: at (3.203, 1.627, 1.355); force (530, -179, -6462)
O2: at (3.261, 0.171, 0.720); force (651, 5079, 3288)
C3: at (2.041, -0.195, 0.622); force (2517, -9826, -3117)
C4: at (0.838, 0.199, 0.458); force (-1291, 2504, 1019)
C5: at (-0.253, -0.690, 0.152); force (-1637, 1526, -886)
O6: at (-0.229, -1.856, -0.107); force (41, -637, 269)
O7: at (-1.410, 0.088, 0.032); force (778, -962, 817)
C8: at (-2.608, -0.663, -0.200); force (-2002, 14800, -8781)
C9: at (-2.745, -0.751, -1.884); force (-5183, -1114, 5675)
F10: at (-3.018, 0.430, -2.376); force (600, 2916, -1016)
H11: at (4.255, 1.786, 1.468); force (89, 542, 925)
H12: at (2.443, 1.801, 2.067); force (-220, -504, 1289)
H13: at (2.843, 2.244, 0.355); force (1020, -1109, 2606)
H14: at (2.202, -1.352, 0.323); force (-948, 1985, 800)
H15: at (0.801, 1.227, 0.668); force (-1715, 1431, -87)
H16: at (-3.524, 0.133, 0.143); force (2506, -2440, -819)
H17: at (-2.625, -1.428, 0.232); force (-288, -11656, 6309)
H18: at (-1.898, -1.186, -2.167); force (3344, -1595, -1880)
H19: at (-3.714, -1.278, -2.063); force (1211, -759, 50)

Bond to hydrogen, length, relaxed length, force on H away from its neighbour:
C1–H11 1.070 1.083 266
C1–H12 1.056 1.089 945
C1–H13 1.229 1.090 -2976
C3–H14 1.206 1.080 -2230
C4–H15 1.050 1.077 1444
C8–H16 1.261 1.086 -3583
C8–H17 0.879 1.088 13255
C9–H18 0.993 1.089 4085
C9–H19 1.117 1.089 -700